**Isomers of C10H15NO, computed (isolated molecules, 298.15 K, ±0.2 kcal/mol)**

isomer: enthalpy above the lowest of these (kcal/mol)
CC(C)[C@H]1CC[C@@H](CC#N)C1=O: 0.6
CC(C)[C@H]1CC[C@H](CC#N)C1=O: 0.0